Heats of reaction (computed, isolated molecules, 298.15 K, machine-learned potential, ±0.03 eV):

{"reaction": "O=C1CC(CO)CCN1 + C -> CC1CCNC(=O)C1 + CO", "type": "exchange of groups with methane", "heat_of_reaction_ev": 0.240}
{"reaction": "O=C1CC(CO)CCN1 + ClCl -> O=C1CC(CO)C(Cl)CN1 + Cl", "type": "chlorination of a saturated carbon", "heat_of_reaction_ev": -1.321}